# Conformers, computed (gas phase, atoms numbered as in the SMILES, hydrogens last, ±0.4 kJ/mol)

## BrC=C=COc1ccccc1

| conformer | shape | ΔE (kJ/mol) |
| --- | --- | --- |
| 1 | C3-C4-O5-C6 -9°; C4-O5-C6-C7 -56° | 0.00 |
| 2 | C3-C4-O5-C6 -153°; C4-O5-C6-C7 29° | 6.04 |

## C=CO[C@@H](C=O)/C=C/CO

| conformer | shape | ΔE (kJ/mol) |
| --- | --- | --- |
| 1 | C1-C2-O3-C4 0°; C2-O3-C4-C5 69°; O3-C4-C5-O6 -155°; O3-C4-C7-C8 -5°; C7-C8-C9-O10 -4° | 0.00 |
| 2 | C1-C2-O3-C4 8°; C2-O3-C4-C5 156°; O3-C4-C5-O6 -176°; O3-C4-C7-C8 0°; C7-C8-C9-O10 122° | 3.33 |
| 3 | C1-C2-O3-C4 1°; C2-O3-C4-C5 69°; O3-C4-C5-O6 -150°; O3-C4-C7-C8 133°; C7-C8-C9-O10 -1° | 4.05 |
| 4 | C1-C2-O3-C4 1°; C2-O3-C4-C5 162°; O3-C4-C5-O6 168°; O3-C4-C7-C8 138°; C7-C8-C9-O10 -120° | 5.44 |
| 5 | C1-C2-O3-C4 6°; C2-O3-C4-C5 160°; O3-C4-C5-O6 -158°; O3-C4-C7-C8 -8°; C7-C8-C9-O10 126° | 7.80 |

## O=CNNc1cccc(NC/C(=N/O)c2nnno2)c1

| conformer | shape | ΔE (kJ/mol) |
| --- | --- | --- |
| 1 | O1-C2-N3-N4 -168°; C2-N3-N4-C5 103°; N3-N4-C5-C6 -24°; C8-C9-N10-C11 -158°; C9-N10-C11-C12 61° | 0.00 |
| 2 | O1-C2-N3-N4 -168°; C2-N3-N4-C5 103°; N3-N4-C5-C6 157°; C8-C9-N10-C11 23°; C9-N10-C11-C12 60° | 0.43 |
| 3 | O1-C2-N3-N4 168°; C2-N3-N4-C5 -103°; N3-N4-C5-C6 27°; C8-C9-N10-C11 25°; C9-N10-C11-C12 60° | 1.09 |
| 4 | O1-C2-N3-N4 -168°; C2-N3-N4-C5 103°; N3-N4-C5-C6 -24°; C8-C9-N10-C11 -160°; C9-N10-C11-C12 62° | 9.07 |
| 5 | O1-C2-N3-N4 8°; C2-N3-N4-C5 -94°; N3-N4-C5-C6 -23°; C8-C9-N10-C11 -163°; C9-N10-C11-C12 166° | 10.80 |